Calculated conformers (gas phase, atoms numbered as in the SMILES, hydrogens last, ±0.1 kcal/mol)

NC(=O)[SiH2]OCC(=O)O

{"conformer": "1", "shape": "H10-N1-C2-O3 174°; N1-C2-Si4-O5 -7°; C2-Si4-O5-C6 98°; Si4-O5-C6-C7 -100°; O5-C6-C7-O8 11°; hydrogen bond N1-H···O8 2.02 Å", "energy_above_the_lowest_kcal_per_mol": 0.00}
{"conformer": "2", "shape": "H10-N1-C2-O3 -7°; N1-C2-Si4-O5 -155°; C2-Si4-O5-C6 28°; Si4-O5-C6-C7 44°; O5-C6-C7-O8 -10°", "energy_above_the_lowest_kcal_per_mol": 0.76}

NC(=O)c1ccnc(Oc2ccccc2)n1

{"conformer": "1", "shape": "H17-N1-C2-O3 0°; N1-C2-C4-C5 179°; N7-C8-O9-C10 -180°; C8-O9-C10-C11 -92°", "energy_above_the_lowest_kcal_per_mol": 0.00}
{"conformer": "2", "shape": "H17-N1-C2-O3 0°; N1-C2-C4-C5 -179°; N7-C8-O9-C10 -3°; C8-O9-C10-C11 100°", "energy_above_the_lowest_kcal_per_mol": 0.27}
{"conformer": "3", "shape": "H17-N1-C2-O3 -180°; N1-C2-C4-C5 179°; N7-C8-O9-C10 4°; C8-O9-C10-C11 77°", "energy_above_the_lowest_kcal_per_mol": 0.29}

C#C[C@H]1S[C@]1(C)NNC(C)=O

{"conformer": "1", "shape": "S4-C5-N7-N8 -150°; C5-N7-N8-C9 99°; N7-N8-C9-C10 168°", "energy_above_the_lowest_kcal_per_mol": 0.00}
{"conformer": "2", "shape": "S4-C5-N7-N8 -53°; C5-N7-N8-C9 -103°; N7-N8-C9-C10 -170°", "energy_above_the_lowest_kcal_per_mol": 0.65}
{"conformer": "3", "shape": "S4-C5-N7-N8 79°; C5-N7-N8-C9 106°; N7-N8-C9-C10 169°", "energy_above_the_lowest_kcal_per_mol": 0.94}
{"conformer": "4", "shape": "S4-C5-N7-N8 72°; C5-N7-N8-C9 108°; N7-N8-C9-C10 14°", "energy_above_the_lowest_kcal_per_mol": 0.97}
{"conformer": "5", "shape": "S4-C5-N7-N8 76°; C5-N7-N8-C9 -117°; N7-N8-C9-C10 -169°; hydrogen bond N7-H···O11 2.11 Å", "energy_above_the_lowest_kcal_per_mol": 1.22}

CNc1ccc(/N=C\n2ccc(N(C)C)n2)nc1CN

{"conformer": "1", "shape": "C1-N2-C3-C4 -12°; C5-C6-N7-C8 -112°; N7-C8-N9-C10 4°; C11-C12-N13-C14 -32°; N17-C18-C19-N20 121°; hydrogen bond N2-H···N20 2.12 Å", "energy_above_the_lowest_kcal_per_mol": 0.00}
{"conformer": "2", "shape": "C1-N2-C3-C4 13°; C5-C6-N7-C8 -115°; N7-C8-N9-C10 8°; C11-C12-N13-C14 -32°; N17-C18-C19-N20 -121°; hydrogen bond N2-H···N20 2.13 Å", "energy_above_the_lowest_kcal_per_mol": 0.05}
{"conformer": "3", "shape": "C1-N2-C3-C4 -12°; C5-C6-N7-C8 127°; N7-C8-N9-C10 150°; C11-C12-N13-C14 167°; N17-C18-C19-N20 114°; hydrogen bond N2-H···N20 2.17 Å", "energy_above_the_lowest_kcal_per_mol": 0.87}
{"conformer": "4", "shape": "C1-N2-C3-C4 -12°; C5-C6-N7-C8 -114°; N7-C8-N9-C10 -170°; C11-C12-N13-C14 167°; N17-C18-C19-N20 123°; hydrogen bond N2-H···N20 2.12 Å", "energy_above_the_lowest_kcal_per_mol": 1.73}
{"conformer": "5", "shape": "C1-N2-C3-C4 -14°; C5-C6-N7-C8 -119°; N7-C8-N9-C10 8°; C11-C12-N13-C14 167°; N17-C18-C19-N20 -5°", "energy_above_the_lowest_kcal_per_mol": 2.78}

CCNNc1nc(C(=O)Nc2ncnnc2S)n(C)n1

{"conformer": "1", "shape": "C1-C2-N3-N4 -73°; C2-N3-N4-C5 -91°; N3-N4-C5-N6 -166°; N6-C7-C8-O9 175°; C7-C8-N10-C11 174°", "energy_above_the_lowest_kcal_per_mol": 0.00}
{"conformer": "2", "shape": "C1-C2-N3-N4 -171°; C2-N3-N4-C5 90°; N3-N4-C5-N6 165°; N6-C7-C8-O9 180°; C7-C8-N10-C11 -180°; hydrogen bond N10-H···N6 2.18 Å", "energy_above_the_lowest_kcal_per_mol": 0.66}
{"conformer": "3", "shape": "C1-C2-N3-N4 74°; C2-N3-N4-C5 91°; N3-N4-C5-N6 165°; N6-C7-C8-O9 -180°; C7-C8-N10-C11 -180°; hydrogen bond N10-H···N6 2.18 Å", "energy_above_the_lowest_kcal_per_mol": 0.71}
{"conformer": "4", "shape": "C1-C2-N3-N4 -172°; C2-N3-N4-C5 89°; N3-N4-C5-N6 -20°; N6-C7-C8-O9 180°; C7-C8-N10-C11 -179°; hydrogen bond N10-H···N6 2.14 Å", "energy_above_the_lowest_kcal_per_mol": 0.84}
{"conformer": "5", "shape": "C1-C2-N3-N4 73°; C2-N3-N4-C5 91°; N3-N4-C5-N6 -19°; N6-C7-C8-O9 -180°; C7-C8-N10-C11 177°; hydrogen bond N10-H···N6 2.16 Å", "energy_above_the_lowest_kcal_per_mol": 1.12}

CS(=O)(=O)[C@H]1CCCC[C@@H]1C#N

{"conformer": "1", "shape": "C1-S2-C5-C6 160°; S2 on C5 equatorial; C11 on C10 equatorial", "energy_above_the_lowest_kcal_per_mol": 0.00}
{"conformer": "2", "shape": "C1-S2-C5-C6 71°; S2 on C5 axial; C11 on C10 axial", "energy_above_the_lowest_kcal_per_mol": 1.04}
{"conformer": "3", "shape": "C1-S2-C5-C6 57°; S2 on C5 equatorial; C11 on C10 equatorial", "energy_above_the_lowest_kcal_per_mol": 3.55}
{"conformer": "4", "shape": "C1-S2-C5-C6 174°", "energy_above_the_lowest_kcal_per_mol": 4.50}
{"conformer": "5", "shape": "C1-S2-C5-C6 171°", "energy_above_the_lowest_kcal_per_mol": 4.61}